## Bond strengths (calculated, isolated molecules, 298.15 K, ±0.6 kcal/mol)

### CC(=O)OC1CCN(N(C)C)C(=O)C1

bond	radicals formed	bond dissociation enthalpy (kcal/mol)
C-C	[CH3] + CN(C)N1CCC(O[C]=O)CC1=O	94.4
C-O	C[C]=O + CN(C)N1CCC([O])CC1=O	101.4
C-O	CC([O])=O + CN(C)N1CC[CH]CC1=O	90.4
N-N	CC(=O)OC1CC[N]C(=O)C1 + C[N]C	68.9
C-N	C[N]N1CCC(OC(C)=O)CC1=O + [CH3]	70.1
C-H	[CH2]C(=O)OC1CCN(N(C)C)C(=O)C1 + [H]	98.5
C-H	CC(=O)O[C]1CCN(N(C)C)C(=O)C1 + [H]	100.1
C-H	CC(=O)OC1[CH]CN(N(C)C)C(=O)C1 + [H]	100.3
C-H	CC(=O)OC1C[CH]N(N(C)C)C(=O)C1 + [H]	91.6
C-H	[CH2]N(C)N1CCC(OC(C)=O)CC1=O + [H]	95.5
C-H	CC(=O)OC1[CH]C(=O)N(N(C)C)CC1 + [H]	95.9

### CC(=O)Nc1c(CN)cccc1C(N)=O

bond	radicals formed	bond dissociation enthalpy (kcal/mol)
C-C	[CH3] + NCc1cccc(C(N)=O)c1N[C]=O	89.5
C-N	C[C]=O + [NH]c1c(CN)cccc1C(N)=O	84.6
C-N	CC([NH])=O + NCc1[c]c(C(N)=O)ccc1	110.5
C-C	CC(=O)Nc1[c]cccc1C(N)=O + [CH2]N	94.3
C-N	[CH2]c1cccc(C(N)=O)c1NC(C)=O + [NH2]	75.9
C-C	CC(=O)Nc1[c]cccc1CN + N[C]=O	100.1
C-N	CC(=O)Nc1c([C]=O)cccc1CN + [NH2]	99.0
C-H	[CH2]C(=O)Nc1c(CN)cccc1C(N)=O + [H]	98.3
N-H	CC(=O)[N]c1c(CN)cccc1C(N)=O + [H]	100.0
C-H	CC(=O)Nc1c([CH]N)cccc1C(N)=O + [H]	82.0
N-H	CC(=O)Nc1c(C[NH])cccc1C(N)=O + [H]	99.7
C-H	CC(=O)Nc1c(CN)[c]ccc1C(N)=O + [H]	112.6
C-H	CC(=O)Nc1c(CN)c[c]cc1C(N)=O + [H]	113.2
C-H	CC(=O)Nc1c(C(N)=O)[c]ccc1CN + [H]	111.0
N-H	CC(=O)Nc1c(CN)cccc1C([NH])=O + [H]	111.7

### ClC12CCC1COC2

bond	radicals formed	bond dissociation enthalpy (kcal/mol)
C-Cl	[Cl] + C1CC2COC[C]12	90.9
C-H	ClC12[CH]CC1COC2 + [H]	99.7
C-H	ClC12C[CH]C1COC2 + [H]	100.5
C-H	ClC12CC[C]1COC2 + [H]	104.8
C-H	ClC12CCC1[CH]OC2 + [H]	95.6
C-H	ClC12[CH]OCC1CC2 + [H]	93.5